Isomers (calculated, gas phase, 298.15 K):

C7H12O (±0.4 kcal/mol)

isomer: enthalpy above the lowest of these (kcal/mol)
C=C[C@H](C)CC(C)=O: 0.0
C=CC[C@H](C)C(C)=O: 0.3
C=CCC[C@H](C)C=O: 7.2
C[C@H](C=O)CC1CC1: 13.2
C#CCC[C@H](C)CO: 29.7
C#C[C@H](C)CCCO: 30.3

C14H12F4 (±0.3 kcal/mol)

FC/C=C/C=C/C=C/c1ccc(C(F)(F)F)cc1: 0.0
FC/C=C/C=C\C=C\c1ccc(C(F)(F)F)cc1: 1.3
FC/C=C/C=C/C=C\c1ccc(C(F)(F)F)cc1: 2.4
FC/C=C/C=C\C=C/c1ccc(C(F)(F)F)cc1: 3.9

C7H11ClO (±0.19 kcal/mol)

C=C(/C=C/COC)CCl: 0.0
C=C(/C=C\COC)CCl: 3.0

C8H11ClN4OS2 (±0.3 kcal/mol)

OC[C@]1(/N=C/c2nnc(Cl)s2)CCNCS1: 0.0
OC[C@]1(/N=C\c2nnc(Cl)s2)CCNCS1: 9.2

C18H24N2S (±0.3 kcal/mol)

c1cc(CC[C@]23CCC[C@H]2CCCCN3)c2sncc2c1: 0.0
c1cc(CC[C@]23CCC[C@@H]2CCCCN3)c2sncc2c1: 2.0

C6H6BrN3O (±0.5 kcal/mol)

CC(=O)Nc1ccnc(Br)n1: 0.0
CC(=O)Nc1ncc(Br)cn1: 3.3
CC(=O)Nc1cnc(Br)nc1: 10.0
N[C@H](Br)c1ccnnc1C=O: 44.2
ONc1ncc2c(n1)[C@H](Br)C2: 73.2

C6H8O4 (±0.2 kcal/mol)

O=C[C@H]1C[C@@H](C(=O)O)CO1: 0.0
O=C[C@H]1C[C@H](C(=O)O)CO1: 0.4

C17H29BrN4 (±0.3 kcal/mol)

N#C[C@H]1CCC[C@H]2NC[C@@H]([C@H](CN)[C@H]3CC[C@@H](Br)N3)CC[C@H]12: 0.0
N#C[C@H]1CCC[C@H]2NC[C@@H]([C@@H](CN)[C@@H]3CC[C@@H](Br)N3)CC[C@H]12: 1.6
N#C[C@H]1CCC[C@@H]2NC[C@H]([C@H](CN)[C@@H]3CC[C@H](Br)N3)CC[C@H]12: 10.3
N#C[C@H]1CCC[C@H]2NC[C@@H]([C@H](CN)[C@@H]3CC[C@H](Br)N3)CC[C@H]12: 10.6